Computed geometry and vibrations (gas phase, Å, at the energy minimum):

CCC/C=N/CS, C5H11NS:

18
CCC/C=N/CS C5H11NS
S -1.201 -2.798 -1.359
C 0.009 1.218 0.947
C -1.629 -2.055 0.239
H 0.237 -0.919 1.467
C 1.403 1.127 -1.172
N -1.389 -0.629 0.232
H 1.099 0.101 -1.377
H 2.115 0.780 0.833
C 1.392 1.421 0.322
H -0.741 1.807 0.419
H 1.711 2.448 0.501
H -2.053 -2.060 -2.079
H 2.396 1.276 -1.593
H -2.679 -2.240 0.448
C -0.395 -0.217 0.907
H -1.017 -2.592 0.973
H 0.031 1.546 1.989
H 0.711 1.785 -1.697

Frequencies (harmonic, cm-1): 38, 69, 108, 140, 197, 249, 270, 352, 386, 452, 540, 724, 783, 817, 852, 905, 967, 977, 1033, 1071, 1094, 1114, 1184, 1238, 1255, 1289, 1310, 1356, 1378, 1405, 1426, 1482, 1490, 1498, 1508, 1514, 1721, 2708, 2986, 3008, 3032, 3039, 3039, 3077, 3105, 3115, 3120, 3120
Zero-point energy: 96.6 kcal/mol
Entropy at 298.15 K (vibrations below 60 cm^-1 counted as 60): 396.5 J/(mol K)
Rotational constants (GHz): 3.825, 0.994, 0.835

CCC/C=N\CS, C5H11NS:

18
CCC/C=N\CS C5H11NS
H -0.762 -2.372 0.364
H 0.544 -3.487 0.767
C 0.854 -0.814 -0.978
H 1.754 -1.815 2.365
H -1.796 1.990 0.623
H -0.754 3.369 0.282
S 0.443 -1.586 2.221
C -0.332 0.077 -0.762
H -0.843 0.206 -1.721
H -1.586 2.544 -1.036
C -1.073 2.395 -0.085
C 0.107 1.450 -0.248
H 0.834 1.878 -0.942
C 0.296 -2.441 0.624
H 1.563 -0.460 -1.727
H -1.046 -0.357 -0.065
H 0.618 1.318 0.707
N 1.179 -1.897 -0.391

Frequencies (harmonic, cm-1): 45, 74, 99, 158, 214, 245, 279, 312, 404, 522, 604, 705, 750, 810, 862, 906, 941, 970, 1027, 1057, 1069, 1125, 1175, 1243, 1266, 1294, 1303, 1334, 1385, 1417, 1420, 1482, 1501, 1508, 1510, 1515, 1708, 2704, 3028, 3036, 3039, 3051, 3080, 3087, 3108, 3116, 3120, 3135
Zero-point energy: 96.8 kcal/mol
Entropy at 298.15 K (vibrations below 60 cm^-1 counted as 60): 394.0 J/(mol K)
Rotational constants (GHz): 3.128, 1.207, 0.953

CCC/C=N/CSC, C6H13NS:

21
CCC/C=N/CSC C6H13NS
S -1.427 2.578 -1.643
H 0.266 -0.046 2.489
N -0.936 0.247 -0.383
H -0.515 -1.560 2.135
C 2.202 -1.846 1.762
C 1.188 -1.140 0.874
H 1.641 -0.269 0.401
H 0.462 1.330 -2.443
C -0.033 -0.698 1.661
H 0.213 2.854 -3.322
C -1.066 0.028 0.860
H -1.954 0.374 1.405
C -0.278 1.983 -2.897
H -2.839 1.206 -0.357
H 3.081 -2.150 1.196
H 2.535 -1.193 2.569
H -2.370 0.400 -1.872
H 1.772 -2.740 2.216
H -0.812 1.453 -3.684
H 0.873 -1.795 0.061
C -2.002 0.984 -1.028

Frequencies (harmonic, cm-1): 47, 60, 74, 106, 151, 160, 217, 246, 266, 318, 377, 423, 665, 722, 732, 775, 840, 871, 911, 961, 980, 984, 1039, 1061, 1083, 1134, 1152, 1236, 1261, 1301, 1323, 1328, 1354, 1395, 1415, 1420, 1470, 1472, 1478, 1496, 1498, 1509, 1516, 1721, 2992, 3000, 3014, 3034, 3040, 3048, 3057, 3085, 3088, 3112, 3117, 3138, 3156
Zero-point energy: 115.0 kcal/mol
Entropy at 298.15 K (vibrations below 60 cm^-1 counted as 60): 431.3 J/(mol K)
Rotational constants (GHz): 3.574, 0.649, 0.583

CCC/C=N\CSC, C6H13NS:

21
CCC/C=N\CSC C6H13NS
H 1.628 0.199 0.097
H -2.265 3.282 -0.144
H 2.535 -2.695 -0.349
N -1.698 0.135 0.994
H -2.136 -0.498 -0.997
C 1.610 -0.864 0.340
C 2.542 -1.630 -0.586
H -0.855 2.779 0.820
C -0.720 -0.653 1.205
C -2.103 0.400 -0.378
H 1.948 -0.962 1.375
H 3.568 -1.274 -0.504
C -1.218 2.986 -0.183
H 0.150 -2.434 0.469
H 2.230 -1.518 -1.624
S -1.009 1.548 -1.247
H -0.465 -0.809 2.254
H -0.176 -1.250 -0.795
C 0.169 -1.367 0.230
H -0.635 3.791 -0.622
H -3.099 0.835 -0.354

Frequencies (harmonic, cm-1): 36, 65, 79, 105, 141, 169, 227, 250, 298, 326, 403, 523, 612, 709, 748, 761, 855, 896, 922, 941, 966, 981, 1024, 1034, 1067, 1125, 1174, 1236, 1266, 1293, 1297, 1334, 1358, 1384, 1416, 1420, 1473, 1481, 1492, 1499, 1501, 1508, 1514, 1706, 3026, 3035, 3037, 3044, 3050, 3079, 3081, 3106, 3109, 3117, 3119, 3140, 3153
Zero-point energy: 115.4 kcal/mol
Entropy at 298.15 K (vibrations below 60 cm^-1 counted as 60): 426.2 J/(mol K)
Rotational constants (GHz): 2.499, 0.936, 0.794

CCC/C=N/C[N+](=O)[O-], C5H10N2O2:

19
CCC/C=N/C[N+](=O)[O-] C5H10N2O2
C 0.093 1.828 1.664
H 0.963 -1.468 -0.067
H 0.533 -0.593 -2.396
H -0.503 2.414 2.353
N 1.058 1.052 2.527
C -1.206 -0.107 -1.219
O 1.650 0.126 2.001
H -1.979 -0.610 -0.641
O 1.207 1.436 3.675
H -0.795 -1.716 -2.572
H -0.373 -2.593 -0.259
H -1.688 0.470 -2.012
N -0.716 0.908 0.922
C -0.481 0.837 -0.325
H 0.732 2.471 1.050
H 1.062 -2.754 -1.270
H 0.296 1.459 -0.789
C -0.244 -1.124 -1.841
C 0.391 -2.036 -0.800

Frequencies (harmonic, cm-1): 27, 43, 74, 89, 142, 242, 256, 336, 369, 401, 468, 551, 632, 739, 787, 853, 908, 921, 982, 986, 1063, 1091, 1109, 1122, 1192, 1244, 1258, 1288, 1352, 1364, 1378, 1404, 1414, 1430, 1482, 1498, 1499, 1510, 1515, 1623, 1729, 3000, 3023, 3034, 3041, 3041, 3081, 3109, 3118, 3125, 3169
Zero-point energy: 98.8 kcal/mol
Entropy at 298.15 K (vibrations below 60 cm^-1 counted as 60): 416.6 J/(mol K)
Rotational constants (GHz): 3.334, 0.836, 0.702

CCC/C=N\Cc1ccccc1, C11H15N:

27
CCC/C=N\Cc1ccccc1 C11H15N
H -1.312 0.971 -0.673
H 0.024 -1.088 2.370
H 2.289 -0.895 -0.611
C -0.390 -1.409 1.424
H -2.351 -1.750 2.213
H -0.059 2.880 -1.741
C 1.823 1.323 0.664
H 1.172 0.758 -1.309
H -0.888 1.589 0.914
H 0.514 -1.848 -1.806
C 1.388 1.657 -0.735
H 2.448 -1.804 0.883
C 1.877 -1.015 0.393
C -1.066 1.879 -0.122
C -2.262 -2.174 0.109
C -0.113 -1.831 -0.923
H 0.386 3.472 -0.154
H -3.302 -2.457 0.039
C -1.451 -2.204 -1.018
N 2.040 0.193 1.207
H -1.933 2.537 -0.143
C -1.726 -1.776 1.331
C 0.430 -1.429 0.294
H 2.213 2.178 -1.229
H -1.858 -2.510 -1.972
C 0.156 2.565 -0.719
H 1.950 2.189 1.317

Frequencies (harmonic, cm-1): 42, 46, 68, 100, 151, 185, 234, 298, 322, 341, 379, 408, 477, 485, 595, 626, 628, 710, 750, 778, 791, 849, 862, 908, 923, 937, 968, 989, 1005, 1009, 1017, 1022, 1050, 1079, 1103, 1108, 1171, 1173, 1198, 1223, 1246, 1256, 1285, 1323, 1348, 1356, 1371, 1378, 1415, 1424, 1478, 1486, 1496, 1506, 1510, 1519, 1533, 1632, 1653, 1711, 3029, 3031, 3035, 3036, 3070, 3075, 3077, 3109, 3116, 3117, 3166, 3180, 3189, 3198, 3207
Zero-point energy: 148.1 kcal/mol
Entropy at 298.15 K (vibrations below 60 cm^-1 counted as 60): 447.2 J/(mol K)
Rotational constants (GHz): 1.380, 0.703, 0.594